Bond lengths and angles (calculated, gas phase, atoms numbered as in the SMILES, hydrogens last)

**N=C(CCN)c1ccco1**

bond: length (Å)
N1=C2: 1.279
C2-C3: 1.506
C3-C4: 1.518
C4-N5: 1.461
C2-C6: 1.463
C6:C7: 1.362
C7:C8: 1.428
C8:C9: 1.356
C9:O10: 1.356
O10:C6: 1.364

angle: value (degrees)
N1-C2-C3: 120.7
N1-C2-C6: 123.5
C3-C2-C6: 115.8
C2-C3-C4: 113.7
C3-C4-N5: 110.3
C2-C6-C7: 132.8
C2-C6-O10: 117.4
C7-C6-O10: 109.9
C6-C7-C8: 106.5
C7-C8-C9: 105.9
C8-C9-O10: 110.8
C9-O10-C6: 106.9

**C[C@@H]1C[C@@](O)([Si](C)(C)C[C@@H](O)c2ccon2)S1**

bond: length (Å)
C1-C2: 1.510
C2-C3: 1.534
C3-C4: 1.539
C4-O5: 1.418
C4-Si6: 1.905
Si6-C7: 1.864
Si6-C8: 1.866
Si6-C9: 1.881
C9-C10: 1.529
C10-O11: 1.411
C10-C12: 1.509
C12:C13: 1.422
C13:C14: 1.352
C14:O15: 1.341
O15:N16: 1.394
C4-S17: 1.857
S17-C2: 1.841
N16:C12: 1.309

angle: value (degrees)
C1-C2-C3: 117.2
C1-C2-S17: 116.0
C3-C2-S17: 91.2
C2-C3-C4: 97.1
C3-C4-O5: 114.7
C3-C4-Si6: 116.5
C3-C4-S17: 90.5
O5-C4-Si6: 107.7
O5-C4-S17: 114.3
Si6-C4-S17: 112.6
C4-Si6-C7: 106.7
C4-Si6-C8: 107.9
C4-Si6-C9: 109.7
C7-Si6-C8: 110.4

**C[C@@H]1C[C@@](O)([Si](C)(C)C[C@H](O)c2ccon2)S1**

bond: length (Å)
C1-C2: 1.511
C2-C3: 1.534
C3-C4: 1.535
C4-O5: 1.397
C4-Si6: 1.897
Si6-C7: 1.866
Si6-C8: 1.868
Si6-C9: 1.888
C9-C10: 1.518
C10-O11: 1.435
C10-C12: 1.497
C12:C13: 1.424
C13:C14: 1.351
C14:O15: 1.343
O15:N16: 1.391
C4-S17: 1.887
S17-C2: 1.839
N16:C12: 1.309

angle: value (degrees)
C1-C2-C3: 116.8
C1-C2-S17: 115.5
C3-C2-S17: 91.5
C2-C3-C4: 98.1
C3-C4-O5: 110.3
C3-C4-Si6: 116.1
C3-C4-S17: 89.7
O5-C4-Si6: 114.1
O5-C4-S17: 115.8
Si6-C4-S17: 108.7
C4-Si6-C7: 109.9
C4-Si6-C8: 109.0
C4-Si6-C9: 109.6
C7-Si6-C8: 110.5